Computed acidities (gas phase, 298.15 K, machine-learned potential, ±0.02 eV)

O=CCC#CCC(=O)O

ion formed: atom, deprotonation enthalpy (eV)
- O=C[CH-]C#CCC(=O)O: C, 14.385
- O=CCC#CCC(=O)[O-]: O, 14.582
- O=CCC#C[CH-]C(=O)O: C, 15.015

O=CCC#CCCl

- O=C[CH-]C#CCCl: C, 14.786

O=[N+]([O-])CC#CCO

- O=[N+]([O-])[CH-]C#CCO: C, 14.558
- O=[N+]([O-])CC#CC[O-]: O, 15.751

OB(O)C#CCCF

- [O-]B(O)C#CCCF: O, 15.208

OCC#CBr

- [O-]CC#CBr: O, 15.925

OCC#CCC(F)(F)F

- [O-]CC#CCC(F)(F)F: O, 15.924